Calculated positions (bohr), molecules relaxed and distorted. Atoms in the order of the SMILES, hydrogens last

## FC(F)(F)O/C=C/C=C/C=C\c1cccs1

0.1012 hartree higher:
25
positions
F -4.193 3.074 11.023
C -5.203 2.496 8.933
F -6.455 0.749 9.017
F -6.520 4.554 8.058
O -3.031 2.177 7.265
C -3.701 1.161 4.906
C -1.966 0.693 3.301
C -2.541 -0.003 0.771
C -0.745 -0.726 -1.035
C -1.355 -1.547 -3.613
C 0.296 -2.102 -5.283
C 2.907 -1.556 -5.347
C 4.368 0.096 -4.187
C 6.939 0.081 -4.659
C 7.562 -1.971 -5.919
S 4.959 -3.674 -7.079
H -5.717 1.260 4.435
H 0.021 0.772 3.752
H -4.631 -0.006 0.108
H 1.069 -0.679 -0.487
H -3.379 -1.842 -3.960
H -0.464 -2.905 -7.182
H 3.486 1.749 -2.962
H 8.357 1.338 -3.905
H 9.513 -2.684 -6.586

Relaxed:
25
positions
F -4.053 3.218 11.097
C -5.021 2.551 8.903
F -6.496 0.535 9.244
F -6.504 4.412 8.072
O -3.095 2.072 7.308
C -3.780 1.329 4.895
C -1.990 0.678 3.246
C -2.571 -0.099 0.697
C -0.789 -0.745 -1.008
C -1.384 -1.593 -3.532
C 0.285 -2.073 -5.399
C 3.003 -1.651 -5.311
C 4.378 0.210 -4.128
C 7.017 -0.006 -4.538
C 7.622 -2.018 -6.040
S 4.989 -3.646 -6.958
H -5.781 1.340 4.485
H -0.033 0.731 3.840
H -4.547 -0.152 0.149
H 1.180 -0.683 -0.453
H -3.365 -1.931 -3.932
H -0.441 -2.859 -7.144
H 3.511 1.724 -3.072
H 8.402 1.282 -3.776
H 9.467 -2.625 -6.647

## CP(C)C[C@H](C(=O)O)[C@@H]1CO1

Relaxed:
24
positions
C 1.703 -3.788 -1.910
P -1.454 -2.551 -1.161
C -2.614 -5.175 0.785
C -0.586 -0.381 1.436
C 0.716 2.054 0.537
C 1.525 3.515 2.852
O 0.157 4.827 4.107
O 3.968 3.104 3.437
C -1.021 3.663 -1.033
C -0.970 3.531 -3.783
O 0.182 5.601 -2.476
H 2.707 -4.408 -0.217
H 2.829 -2.354 -2.868
H 1.510 -5.385 -3.194
H -1.308 -5.641 2.313
H -4.443 -4.684 1.592
H -2.872 -6.836 -0.403
H -2.312 0.127 2.450
H 0.643 -1.374 2.769
H 2.401 1.608 -0.563
H 4.294 4.043 4.969
H -2.743 4.260 -0.098
H -2.651 4.000 -4.846
H 0.339 2.248 -4.696

0.0756 hartree higher:
24
positions
C 1.691 -3.794 -1.668
P -1.462 -2.465 -1.338
C -2.690 -5.169 0.705
C -0.445 -0.357 1.451
C 0.705 2.058 0.544
C 1.463 3.436 2.767
O 0.194 4.829 4.111
O 3.858 3.041 3.436
C -1.133 3.694 -1.084
C -0.994 3.559 -3.793
O 0.248 5.715 -2.439
H 2.624 -4.407 -0.346
H 2.804 -2.398 -2.908
H 1.359 -5.172 -3.213
H -1.321 -5.590 2.374
H -4.413 -4.723 1.602
H -2.876 -6.851 -0.340
H -2.355 0.085 2.464
H 0.565 -1.442 2.625
H 2.474 1.463 -0.719
H 4.282 4.027 4.950
H -2.812 4.285 -0.130
H -2.643 3.982 -4.891
H 0.285 2.204 -4.596